Computed conformers (gas phase, atoms numbered as in the SMILES, hydrogens last, machine-learned potential, ±0.004 eV)

**CC(C)(C)[C@](N)(O)Cc1ccncc1**

conformer: shape, relative energy (eV)
- 1: C1-C2-C5-N6 54°; C2-C5-N6-H24 175°; C2-C5-O7-H26 175°; C2-C5-C8-C9 176°; C5-C8-C9-C10 -85°, 0.000
- 2: C1-C2-C5-N6 65°; C2-C5-N6-H24 -177°; C2-C5-O7-H26 74°; C2-C5-C8-C9 -173°; C5-C8-C9-C10 -81°, 0.054
- 3: C1-C2-C5-N6 54°; C2-C5-N6-H24 -66°; C2-C5-O7-H26 -56°; C2-C5-C8-C9 -176°; C5-C8-C9-C10 -81°, 0.073
- 4: C1-C2-C5-N6 -69°; C2-C5-N6-H24 -61°; C2-C5-O7-H26 54°; C2-C5-C8-C9 61°; C5-C8-C9-C10 -118°, 0.150
- 5: C1-C2-C5-N6 169°; C2-C5-N6-H24 -67°; C2-C5-O7-H26 164°; C2-C5-C8-C9 59°; C5-C8-C9-C10 -119°, 0.166

**C#CCCOC(=O)/C=C/OC**

- 1: C2-C3-C4-O5 -173°; C3-C4-O5-C6 -81°; C4-O5-C6-O7 0°; O5-C6-C8-C9 -180°; C8-C9-O10-C11 0°, 0.000
- 2: C2-C3-C4-O5 -180°; C3-C4-O5-C6 180°; C4-O5-C6-O7 0°; O5-C6-C8-C9 180°; C8-C9-O10-C11 0°, 0.014
- 3: C2-C3-C4-O5 -63°; C3-C4-O5-C6 -80°; C4-O5-C6-O7 -1°; O5-C6-C8-C9 178°; C8-C9-O10-C11 0°, 0.015
- 4: C2-C3-C4-O5 -174°; C3-C4-O5-C6 -81°; C4-O5-C6-O7 0°; O5-C6-C8-C9 0°; C8-C9-O10-C11 0°, 0.025
- 5: C2-C3-C4-O5 61°; C3-C4-O5-C6 80°; C4-O5-C6-O7 2°; O5-C6-C8-C9 4°; C8-C9-O10-C11 1°, 0.033

**CN(c1ccc2c(c1)CCCS2)C1CCCCCCC1**

- 1: C1-N2-C3-C4 -24°; C1-N2-C13-C14 -69°, 0.000
- 2: C1-N2-C3-C4 161°; C1-N2-C13-C14 -69°, 0.000
- 3: C1-N2-C3-C4 165°; C1-N2-C13-C14 59°, 0.013
- 4: C1-N2-C3-C4 23°; C1-N2-C13-C14 71°, 0.015
- 5: C1-N2-C3-C4 -176°; C1-N2-C13-C14 57°, 0.078

**N#Cc1ccc(CC(=O)/N=C\C(N)=O)cc1**

- 1: C5-C6-C7-C8 -91°; C6-C7-C8-O9 -89°; C7-C8-N10-C11 -102°; N10-C11-C12-N13 -39°; C11-C12-N13-H22 178°; hydrogen bond N13-H···O9 2.15 Å, 0.000
- 2: C5-C6-C7-C8 -93°; C6-C7-C8-O9 -109°; C7-C8-N10-C11 -103°; N10-C11-C12-N13 -41°; C11-C12-N13-H22 1°; hydrogen bond N13-H···O9 2.13 Å, 0.006
- 3: C5-C6-C7-C8 -95°; C6-C7-C8-O9 -112°; C7-C8-N10-C11 -102°; N10-C11-C12-N13 -43°; C11-C12-N13-H22 3°; hydrogen bond N13-H···O9 2.14 Å, 0.006
- 4: C5-C6-C7-C8 70°; C6-C7-C8-O9 -34°; C7-C8-N10-C11 -108°; N10-C11-C12-N13 -30°; C11-C12-N13-H22 -177°; hydrogen bond N13-H···O9 2.10 Å, 0.057